**Geometry, computed (isolated molecules, Å, at the energy minimum)**

34
C11H16N4O2S
H -1.87 0.89 -1.95
C -0.13 -0.27 -0.04
C 0.38 -1.32 0.98
C 0.84 2.03 1.62
C -0.95 0.77 0.73
H -1.28 -1.23 2.39
C -0.74 -1.95 1.79
H 1.76 -2.96 1.08
C 0.12 0.73 -2.77
H -1.70 -0.39 -3.13
O -3.18 -0.16 0.51
H 1.98 -1.95 -0.35
O 1.05 0.38 -0.53
C -2.46 0.76 0.83
C -0.90 -0.90 -1.20
N -0.49 1.76 1.40
N 3.00 3.02 1.94
C 1.24 -2.39 0.31
N 2.80 1.96 2.62
S 1.63 3.42 1.03
H 0.63 -3.10 -0.25
H 1.81 1.70 -1.82
H -1.46 -2.47 1.15
H 1.02 -0.76 1.66
C -1.19 0.11 -2.31
H -0.32 -2.69 2.47
H 0.75 -0.03 -3.22
H -0.26 -1.68 -1.61
H 0.23 2.17 -1.19
H -0.05 1.51 -3.51
H -2.85 1.68 1.28
C 0.82 1.33 -1.57
N 1.59 1.37 2.48
H -1.81 -1.36 -0.84

Structure: CC(C)[C@]1(/C(C=O)=N\c2nnns2)CCCCO1